Reaction thermochemistry, computed (isolated molecules, 298.15 K, machine-learned potential, ±0.03 eV)

reaction: type | heat of reaction (eV) | ΔG (eV) | log10 K
NC[N+](=O)[O-] + O=C(O)NCC(F)(F)F → O=C(NC[N+](=O)[O-])NCC(F)(F)F + O: reverse of the hydrolysis of the C(=O)-N bond | -0.108 | -0.018 | 0.3
NCNC(=O)NCC(F)(F)F + 2 O → O=C(NC[N+](=O)[O-])NCC(F)(F)F + 3 [H][H]: reverse of the reduction of the nitro group with hydrogen | 4.613 | 4.452 | -75.3
CC(F)(F)F + CNC(=O)NC[N+](=O)[O-] → O=C(NC[N+](=O)[O-])NCC(F)(F)F + C: reverse of the exchange of groups with methane | -0.021 | 0.082 | -1.4
CCNC(=O)NC[N+](=O)[O-] + FC(F)F → O=C(NC[N+](=O)[O-])NCC(F)(F)F + C: reverse of the exchange of groups with methane | -0.286 | -0.198 | 3.4
NCC(F)(F)F + O=C(O)NC[N+](=O)[O-] → O=C(NC[N+](=O)[O-])NCC(F)(F)F + O: reverse of the hydrolysis of the C(=O)-N bond | -0.091 | -0.018 | 0.3
O=C(NC[N+](=O)[O-])NC(Cl)C(F)(F)F + Cl → O=C(NC[N+](=O)[O-])NCC(F)(F)F + ClCl: reverse of the chlorination of a saturated carbon | 1.125 | 1.083 | -18.3
O=C(NCC(F)(F)F)NC(Cl)[N+](=O)[O-] + Cl → O=C(NC[N+](=O)[O-])NCC(F)(F)F + ClCl: reverse of the chlorination of a saturated carbon | 1.019 | 0.989 | -16.7
CCCCNC(=O)NCc1ccccc1 → O=C(NCc1ccccc1)NCC1CC1 + [H][H]: reverse of the opening of the three-membered ring with hydrogen | 1.553 | 1.212 | -20.5
O=C(NCc1ccccc1[N+](=O)[O-])NCC1CC1 + O → O=C(NCc1ccccc1)NCC1CC1 + O[N+](=O)[O-]: reverse of the nitration of the aromatic ring with nitric acid | 1.336 | 1.243 | -21.0
O=C(NCc1cccc(Cl)c1)NCC1CC1 + Cl → O=C(NCc1ccccc1)NCC1CC1 + ClCl: reverse of the chlorination of the aromatic ring | 1.287 | 1.253 | -21.2
CC1CC1 + CNC(=O)NCc1ccccc1 → O=C(NCc1ccccc1)NCC1CC1 + C: reverse of the exchange of groups with methane | -0.228 | -0.102 | 1.7
CNC(=O)NCC1CC1 + Cc1ccccc1 → O=C(NCc1ccccc1)NCC1CC1 + C: reverse of the exchange of groups with methane | -0.194 | -0.020 | 0.3
O=C(NCc1cccc([N+](=O)[O-])c1)NCC1CC1 + O → O=C(NCc1ccccc1)NCC1CC1 + O[N+](=O)[O-]: reverse of the nitration of the aromatic ring with nitric acid | 1.334 | 1.270 | -21.5
O=C(NCc1ccccc1Cl)NCC1CC1 + Cl → O=C(NCc1ccccc1)NCC1CC1 + ClCl: reverse of the chlorination of the aromatic ring | 1.326 | 1.297 | -21.9
O=C(NCC1CC1)NC(Cl)c1ccccc1 + Cl → O=C(NCc1ccccc1)NCC1CC1 + ClCl: reverse of the chlorination of a saturated carbon | 1.307 | 1.282 | -21.7
NCNC(=O)NCc1ccccc1 + 2 O → O=C(NCc1ccccc1)NC[N+](=O)[O-] + 3 [H][H]: reverse of the reduction of the nitro group with hydrogen | 4.562 | 4.421 | -74.7
O=C(NC[N+](=O)[O-])NC(Cl)c1ccccc1 + Cl → O=C(NCc1ccccc1)NC[N+](=O)[O-] + ClCl: reverse of the chlorination of a saturated carbon | 1.281 | 1.245 | -21.1
O=C(NCc1cccc([N+](=O)[O-])c1)NC[N+](=O)[O-] + O → O=C(NCc1ccccc1)NC[N+](=O)[O-] + O[N+](=O)[O-]: reverse of the nitration of the aromatic ring with nitric acid | 1.329 | 1.249 | -21.1
O=C(NCc1ccccc1)NC(Cl)[N+](=O)[O-] + Cl → O=C(NCc1ccccc1)NC[N+](=O)[O-] + ClCl: reverse of the chlorination of a saturated carbon | 1.030 | 1.000 | -16.9
O=C(NCc1ccccc1Cl)NC[N+](=O)[O-] + Cl → O=C(NCc1ccccc1)NC[N+](=O)[O-] + ClCl: reverse of the chlorination of the aromatic ring | 1.323 | 1.281 | -21.6
CNC(=O)NC[N+](=O)[O-] + Cc1ccccc1 → O=C(NCc1ccccc1)NC[N+](=O)[O-] + C: reverse of the exchange of groups with methane | -0.193 | -0.014 | 0.2
O=C(NCc1ccc(Cl)cc1)NC[N+](=O)[O-] + Cl → O=C(NCc1ccccc1)NC[N+](=O)[O-] + ClCl: reverse of the chlorination of the aromatic ring | 1.263 | 1.233 | -20.8
NCc1ccccc1 + O=C(O)NC[N+](=O)[O-] → O=C(NCc1ccccc1)NC[N+](=O)[O-] + O: reverse of the hydrolysis of the C(=O)-N bond | -0.257 | -0.148 | 2.5
COC(=O)CNC(=O)NCBr + O → O=C(O)CNC(=O)NCBr + CO: reverse of the esterification with methanol | 0.252 | 0.208 | -3.5
NCBr + O=C(O)CNC(=O)O → O=C(O)CNC(=O)NCBr + O: reverse of the hydrolysis of the C(=O)-N bond | -0.004 | 0.081 | -1.4
CNC(=O)NCBr + O=C=O → O=C(O)CNC(=O)NCBr: reverse of the loss of carbon dioxide | 0.272 | 0.750 | -12.7
CNC(=O)CNC(=O)NCBr + O → O=C(O)CNC(=O)NCBr + CN: reverse of the condensation of the acid with methylamine | 0.365 | 0.326 | -5.5
CCNC(=O)NCBr + O=CO → O=C(O)CNC(=O)NCBr + C: reverse of the exchange of groups with methane | -0.352 | -0.268 | 4.5
NCC(=O)O + O=C(O)NCBr → O=C(O)CNC(=O)NCBr + O: reverse of the hydrolysis of the C(=O)-N bond | -0.151 | -0.057 | 1.0
NCNC(=O)NCC(=O)O + Br → O=C(O)CNC(=O)NCBr + N: reverse of the exchange of bromine for amino | -0.089 | -0.102 | 1.7
O=C(O)CNC(=O)NCCl + Br → O=C(O)CNC(=O)NCBr + Cl: reverse of the exchange of bromine for chlorine | -0.074 | -0.049 | 0.8
CCCCNC(=O)NCC(=O)O → O=C(O)CNC(=O)NCC1CC1 + [H][H]: reverse of the opening of the three-membered ring with hydrogen | 1.548 | 1.250 | -21.1
COC(=O)CNC(=O)NCC1CC1 + O → O=C(O)CNC(=O)NCC1CC1 + CO: reverse of the esterification with methanol | 0.240 | 0.202 | -3.4
NCC(=O)O + O=C(O)NCC1CC1 → O=C(O)CNC(=O)NCC1CC1 + O: reverse of the hydrolysis of the C(=O)-N bond | -0.109 | 0.001 | -0.0
O=C(O)CNC(=O)NCC1CC1Cl + Cl → O=C(O)CNC(=O)NCC1CC1 + ClCl: reverse of the chlorination of a saturated carbon | 1.225 | 1.217 | -20.6
CCNC(=O)NCC1CC1 + O=CO → O=C(O)CNC(=O)NCC1CC1 + C: reverse of the exchange of groups with methane | -0.387 | -0.279 | 4.7
O=C(NCC1CC1)NC(Cl)C(=O)O + Cl → O=C(O)CNC(=O)NCC1CC1 + ClCl: reverse of the chlorination of a saturated carbon | 1.214 | 1.208 | -20.4
CNC(=O)CNC(=O)NCC1CC1 + O → O=C(O)CNC(=O)NCC1CC1 + CN: reverse of the condensation of the acid with methylamine | 0.356 | 0.355 | -6.0
CC(=O)O + CNC(=O)NCC1CC1 → O=C(O)CNC(=O)NCC1CC1 + C: reverse of the exchange of groups with methane | -0.145 | 0.011 | -0.2
CCNC(=O)NCS + O=CO → O=C(O)CNC(=O)NCS + C: reverse of the exchange of groups with methane | -0.361 | -0.270 | 4.6
O=C(O)CNC(=O)NC(S)Cl + Cl → O=C(O)CNC(=O)NCS + ClCl: reverse of the chlorination of a saturated carbon | 1.180 | 1.166 | -19.7
CNC(=O)CNC(=O)NCS + O → O=C(O)CNC(=O)NCS + CN: reverse of the condensation of the acid with methylamine | 0.373 | 0.331 | -5.6
NCC(=O)O + O=C(O)NCS → O=C(O)CNC(=O)NCS + O: reverse of the hydrolysis of the C(=O)-N bond | -0.146 | -0.059 | 1.0
O=C(NCS)NC(Cl)C(=O)O + Cl → O=C(O)CNC(=O)NCS + ClCl: reverse of the chlorination of a saturated carbon | 1.188 | 1.160 | -19.6
CC(=O)O + CNC(=O)NCS → O=C(O)CNC(=O)NCS + C: reverse of the exchange of groups with methane | -0.131 | 0.002 | -0.0
CNC(=O)NCS + O=C=O → O=C(O)CNC(=O)NCS: reverse of the loss of carbon dioxide | 0.263 | 0.743 | -12.6
NCS + O=C(O)CNC(=O)O → O=C(O)CNC(=O)NCS + O: reverse of the hydrolysis of the C(=O)-N bond | -0.152 | -0.066 | 1.1
NCC(=O)O + O=CCNC(=O)O → O=CCNC(=O)NCC(=O)O + O: reverse of the hydrolysis of the C(=O)-N bond | -0.150 | -0.063 | 1.1
O=CCNC(=O)NC(Cl)C(=O)O + Cl → O=CCNC(=O)NCC(=O)O + ClCl: reverse of the chlorination of a saturated carbon | 1.189 | 1.165 | -19.7
O=C(O)CNC(=O)NCC(=O)O + O → O=CCNC(=O)NCC(=O)O + OO: reverse of the oxidation of the C(=O)-H group with hydrogen peroxide | 3.793 | 3.735 | -63.1
O=C(O)CNC(=O)NCC=NO + O → O=CCNC(=O)NCC(=O)O + NO: reverse of the oxime formation | 0.490 | 0.425 | -7.2
CNC(=O)NCC=O + O=C=O → O=CCNC(=O)NCC(=O)O: reverse of the loss of carbon dioxide | 0.242 | 0.725 | -12.3
NCC=O + O=C(O)CNC(=O)O → O=CCNC(=O)NCC(=O)O + O: reverse of the hydrolysis of the C(=O)-N bond | -0.183 | -0.095 | 1.6
COC(=O)CNC(=O)NCC=O + O → O=CCNC(=O)NCC(=O)O + CO: reverse of the esterification with methanol | 0.211 | 0.152 | -2.6
CNC(=O)CNC(=O)NCC=O + O → O=CCNC(=O)NCC(=O)O + CN: reverse of the condensation of the acid with methylamine | 0.362 | 0.318 | -5.4
CN=CCNC(=O)NCC1CC1 + O → O=CCNC(=O)NCC1CC1 + CN: reverse of the imine formation with methylamine | 0.241 | 0.175 | -3.0
O=CCNC(=O)NC(Cl)C1CC1 + Cl → O=CCNC(=O)NCC1CC1 + ClCl: reverse of the chlorination of a saturated carbon | 1.397 | 1.359 | -23.0
CC(C)CNC(=O)NCC=O → O=CCNC(=O)NCC1CC1 + [H][H]: reverse of the opening of the three-membered ring with hydrogen | 1.634 | 1.298 | -21.9
CC=O + CNC(=O)NCC1CC1 → O=CCNC(=O)NCC1CC1 + C: reverse of the exchange of groups with methane | -0.207 | -0.086 | 1.5
O=C(NCC=NO)NCC1CC1 + O → O=CCNC(=O)NCC1CC1 + NO: reverse of the oxime formation | 0.501 | 0.421 | -7.1
O=C(NCC(O)O)NCC1CC1 → O=CCNC(=O)NCC1CC1 + O: reverse of the hydration of the carbonyl group | 0.397 | -0.140 | 2.4
CCCCNC(=O)NCC=O → O=CCNC(=O)NCC1CC1 + [H][H]: reverse of the opening of the three-membered ring with hydrogen | 1.546 | 1.202 | -20.3
O=C(O)CNC(=O)NCC1CC1 + O → O=CCNC(=O)NCC1CC1 + OO: reverse of the oxidation of the C(=O)-H group with hydrogen peroxide | 3.787 | 3.711 | -62.7